Electron affinities of radicals (computed, isolated molecules, 298.15 K, ±0.5 kcal/mol)

radical: anion, electron affinity (kcal/mol)
NC(=O)N1CC[N]CC1: NC(=O)N1CC[N-]CC1, 27.2
CN(C)[CH]S(C)(=O)=O: CN(C)[CH-]S(C)(=O)=O, 35.3
CCCS[CH]C#N: CCCS[CH-]C#N, 40.8
O=C1[CH]CC(CO)O1: O=C1[CH-]CC(CO)O1, 45.1
[CH2]S(=O)(=O)CN(C)C: [CH2-]S(=O)(=O)CN(C)C, 52.5
C#CC([CH]C#N)C(=O)O: C#CC([CH-]C#N)C(=O)O, 53.0
[CH2]S(=O)(=O)CC1CCO1: [CH2-]S(=O)(=O)CC1CCO1, 53.9
CS(=O)(=O)[CH]C1CCO1: CS(=O)(=O)[CH-]C1CCO1, 56.2
[O]CC1CCC(=O)O1: O=C1CCC(C[O-])O1, 58.2
C#C[C](CC#N)C(=O)O: C#C[C-](CC#N)C(=O)O, 60.9
[NH]C(=O)N1CCNCC1: [NH-]C(=O)N1CCNCC1, 62.4
[C]#CC(CC#N)C(=O)O: [C-]#CC(CC#N)C(=O)O, 95.3
C#CC(CC#N)C([O])=O: C#CC(CC#N)C(=O)[O-], 97.2